Isomers, calculated (isolated molecules, 298.15 K)

C10H18N6O4S2 (±0.3 kcal/mol)

isomer                                                              ΔH relative to the lowest isomer listed (kcal/mol)
CNc1nnc(S(=O)(=O)[C@@H]2C[C@@H]3[C@@H](NC[C@H]3S(C)(=O)=O)N2)[nH]1  0.0
CNc1nnc(S(=O)(=O)[C@@H]2C[C@@H]3[C@H](NC[C@H]3S(C)(=O)=O)N2)[nH]1   10.3
CNc1nnc(S(=O)(=O)[C@@H]2C[C@H]3[C@@H](NC[C@H]3S(C)(=O)=O)N2)[nH]1   13.7
CNc1nnc(S(=O)(=O)[C@@H]2C[C@H]3[C@@H](NC[C@@H]3S(C)(=O)=O)N2)[nH]1  14.9

C8H6N2 (±0.5 kcal/mol)

isomer             ΔH relative to the lowest isomer listed (kcal/mol)
c1ccc2ncncc2c1     0.0
c1cnc2ncccc2c1     2.8
c1cnc2ccncc2c1     3.0
c1ccc2nccnc2c1     3.3
c1cnc2cnccc2c1     3.5
c1cc2ccncc2cn1     4.3
c1ccc2cnncc2c1     21.8
C#Cc1cc2c(nn1)CC2  93.4

C9H12F2O (±0.2 kcal/mol)

isomer                 ΔH relative to the lowest isomer listed (kcal/mol)
COC/C=C/C=C/C=C/C(F)F  0.0
COC/C=C/C=C/C=C\C(F)F  1.9
COC/C=C/C=C\C=C\C(F)F  2.0
COC/C=C/C=C\C=C/C(F)F  4.1

C9H10N2 (±0.5 kcal/mol)

isomer                  ΔH relative to the lowest isomer listed (kcal/mol)
C=C(C)c1cc(C#CC)[nH]n1  0.0
C=CCc1cc(C#CC)[nH]n1    5.5
C=CCc1cc(C#CC)n[nH]1    6.5
C#CCc1cc(CC=C)[nH]n1    11.2

C18H20N2O2 (±0.3 kcal/mol)

isomer                                            ΔH relative to the lowest isomer listed (kcal/mol)
O=C(O[C@@H]1CC[C@H]2CCC[C@@H]2C1)c1cccc2nnccc12   0.0
O=C(O[C@@H]1CC[C@@H]2CCC[C@H]2C1)c1cccc2nnccc12   0.0
O=C(O[C@@H]1CC[C@@H]2CCC[C@@H]2C1)c1cccc2nnccc12  0.5
O=C(O[C@@H]1CC[C@H]2CCC[C@H]2C1)c1cccc2nnccc12    0.6

C7H12N2 (±0.4 kcal/mol)

isomer                   ΔH relative to the lowest isomer listed (kcal/mol)
Cc1cc(C(C)C)n[nH]1       0.0
C#CC[C@@H]1N[C@H]1N(C)C  70.5

C11H18O (±0.2 kcal/mol)

isomer                   ΔH relative to the lowest isomer listed (kcal/mol)
C=C/C=C/OCC(=C)C(C)(C)C  0.0
C=C/C=C\OCC(=C)C(C)(C)C  0.5

C10H15N3O (±0.6 kcal/mol)

isomer                             ΔH relative to the lowest isomer listed (kcal/mol)
Cc1ccc(CNC(=O)C(N)N)cc1            0.0
NCC(CN)NC(=O)c1ccccc1              4.3
CC(=O)N[C@@H](CN)Cc1ccncc1         4.6
CC(=O)Nc1cccc(NCCN)c1              5.9
CC(=O)NCNc1cccc(CN)c1              6.0
NCCNC(=O)[C@@H](N)c1ccccc1         6.1
CC[C@@H](N)C(=O)NCc1ccncc1         6.2
CN(C)CNC(=O)Cc1ccncc1              18.0
CN(C)c1cc(C=O)nc(N(C)C)c1          31.9
C[C@@H]1CCCC[C@H]1Oc1cnncn1        34.6
C=C[C@@H]1CCC[C@H](Oc2nnc[nH]2)C1  38.5
C[C@@H](c1cnnnc1CO)C1CCC1          77.2